# Computed reaction enthalpies from bond strengths (isolated molecules, 298.15 K, bond dissociation enthalpies in kJ/mol, from a machine-learned potential, ±2 kJ/mol)

N#CC1COC(N)C1 + ClCl → N#CC1COC(N)C1Cl + Cl
Broken: C-H in N#CC1COC(N)C1 418.4, Cl-Cl in ClCl 242.0
Formed: C-Cl in N#CC1COC(N)C1Cl 345.1, H-Cl in Cl 431.1
ΔH = 660.4 - 776.2 = -115.8 kJ/mol

c1cc(CNC2CCCOC2)co1 + [H][H] → NCc1ccoc1 + C1CCOCC1
Broken: N-C in c1cc(CNC2CCCOC2)co1 355.5, H-H in [H][H] 435.4
Formed: N-H in NCc1ccoc1 421.6, C-H in C1CCOCC1 419.8
ΔH = 790.9 - 841.4 = -50.5 kJ/mol